Conformers, calculated (gas phase, atoms numbered as in the SMILES, hydrogens last, machine-learned potential, ±0.4 kJ/mol)

Nc1csc(C(=O)O)n1

conformer: shape, relative energy (kJ/mol)
1: H10-N1-C2-C3 28°; S4-C5-C6-O7 0°; C5-C6-O8-H13 0°; hydrogen bond O8-H···N9 2.11 Å, 0.0
2: H10-N1-C2-C3 160°; S4-C5-C6-O7 0°; C5-C6-O8-H13 -180°, 7.5
3: H10-N1-C2-C3 -31°; S4-C5-C6-O7 -180°; C5-C6-O8-H13 -180°, 11.0

C=C[C@H](C=O)C[C@H](C=C)[C@@H]1CO1

1: C1-C2-C3-C4 -126°; C2-C3-C4-O5 -8°; C2-C3-C6-C7 -67°; C3-C6-C7-C8 -65°; C6-C7-C8-C9 116°, 0.0
2: C1-C2-C3-C4 -108°; C2-C3-C4-O5 -97°; C2-C3-C6-C7 -159°; C3-C6-C7-C8 69°; C6-C7-C8-C9 109°, 1.0
3: C1-C2-C3-C4 -109°; C2-C3-C4-O5 -122°; C2-C3-C6-C7 -64°; C3-C6-C7-C8 -69°; C6-C7-C8-C9 -13°, 2.2
4: C1-C2-C3-C4 -109°; C2-C3-C4-O5 -96°; C2-C3-C6-C7 -157°; C3-C6-C7-C8 -56°; C6-C7-C8-C9 119°, 3.7
5: C1-C2-C3-C4 -108°; C2-C3-C4-O5 -110°; C2-C3-C6-C7 -173°; C3-C6-C7-C8 -174°; C6-C7-C8-C9 -127°, 3.8

C=C[C@H](C=O)C[C@@H](C=C)[C@H]1CO1

1: C1-C2-C3-C4 -109°; C2-C3-C4-O5 -110°; C2-C3-C6-C7 -176°; C3-C6-C7-C8 58°; C6-C7-C8-C9 -116°, 0.0
2: C1-C2-C3-C4 26°; C2-C3-C4-O5 -115°; C2-C3-C6-C7 -168°; C3-C6-C7-C8 65°; C6-C7-C8-C9 -121°, 4.4
3: C1-C2-C3-C4 -102°; C2-C3-C4-O5 -122°; C2-C3-C6-C7 -64°; C3-C6-C7-C8 175°; C6-C7-C8-C9 -122°, 5.1
4: C1-C2-C3-C4 -108°; C2-C3-C4-O5 -100°; C2-C3-C6-C7 -160°; C3-C6-C7-C8 175°; C6-C7-C8-C9 1°, 7.1
5: C1-C2-C3-C4 -109°; C2-C3-C4-O5 128°; C2-C3-C6-C7 -63°; C3-C6-C7-C8 173°; C6-C7-C8-C9 -120°, 8.3

C=C[C@H](S)N/C=C/C(C)(C)C

1: C1-C2-C3-S4 135°; C2-C3-S4-H16 180°; C2-C3-N5-C6 -170°; C3-N5-C6-C7 16°; C6-C7-C8-C9 3°, 0.0
2: C1-C2-C3-S4 8°; C2-C3-S4-H16 -173°; C2-C3-N5-C6 -168°; C3-N5-C6-C7 16°; C6-C7-C8-C9 -118°, 2.3
3: C1-C2-C3-S4 117°; C2-C3-S4-H16 -50°; C2-C3-N5-C6 -84°; C3-N5-C6-C7 19°; C6-C7-C8-C9 -119°, 2.5
4: C1-C2-C3-S4 -4°; C2-C3-S4-H16 -72°; C2-C3-N5-C6 62°; C3-N5-C6-C7 136°; C6-C7-C8-C9 3°, 6.0
5: C1-C2-C3-S4 -104°; C2-C3-S4-H16 -53°; C2-C3-N5-C6 -80°; C3-N5-C6-C7 13°; C6-C7-C8-C9 -118°, 8.4

C=C[C@H](S)N/C=C\C(C)(C)C

1: C1-C2-C3-S4 133°; C2-C3-S4-H16 179°; C2-C3-N5-C6 -165°; C3-N5-C6-C7 -146°; C6-C7-C8-C9 -178°, 0.0
2: C1-C2-C3-S4 -7°; C2-C3-S4-H16 -68°; C2-C3-N5-C6 61°; C3-N5-C6-C7 147°; C6-C7-C8-C9 178°, 5.3
3: C1-C2-C3-S4 -7°; C2-C3-S4-H16 -59°; C2-C3-N5-C6 -167°; C3-N5-C6-C7 -152°; C6-C7-C8-C9 -179°, 6.9
4: C1-C2-C3-S4 -115°; C2-C3-S4-H16 -62°; C2-C3-N5-C6 -68°; C3-N5-C6-C7 -151°; C6-C7-C8-C9 -178°, 7.5
5: C1-C2-C3-S4 112°; C2-C3-S4-H16 -54°; C2-C3-N5-C6 -76°; C3-N5-C6-C7 -154°; C6-C7-C8-C9 -114°, 8.1

CC(=O)OC=C=CCC1CC1

1: C1-C2-O4-C5 -179°; C2-O4-C5-C6 -179°; C6-C7-C8-C9 -120°; C7-C8-C9-C10 -81°, 0.0
2: C1-C2-O4-C5 180°; C2-O4-C5-C6 -179°; C6-C7-C8-C9 -117°; C7-C8-C9-C10 -152°, 0.0
3: C1-C2-O4-C5 180°; C2-O4-C5-C6 -178°; C6-C7-C8-C9 119°; C7-C8-C9-C10 152°, 0.0
4: C1-C2-O4-C5 -179°; C2-O4-C5-C6 -177°; C6-C7-C8-C9 -115°; C7-C8-C9-C10 151°, 0.8